A distorted molecule: computed positions (Å) and forces (eV/Å, ±0.009); atoms in the order of the SMILES, hydrogens last

**COC(Cl)(Cc1ccc(Cl)cc1)OC**

Energy above the relaxed shape: 1.456 eV

Positions:
C1 0.681 -3.094 0.763
O2 -0.221 -2.078 0.443
C3 -0.089 -1.535 -0.780
Cl4 -0.370 -2.708 -2.137
C5 -1.052 -0.306 -0.875
C6 -0.872 0.789 0.060
C7 -0.966 0.632 1.487
C8 -0.763 1.669 2.295
C9 -0.475 2.975 1.830
Cl10 -0.268 4.247 2.883
C11 -0.380 3.111 0.402
C12 -0.538 2.101 -0.453
O13 1.252 -1.131 -0.744
C14 1.676 -0.365 -1.959
H15 0.221 -3.677 1.622
H16 1.676 -2.717 1.036
H17 0.844 -3.787 -0.062
H18 -2.127 -0.789 -0.688
H19 -1.054 0.060 -1.964
H20 -1.255 -0.385 1.736
H21 -0.835 1.569 3.296
H22 -0.071 4.084 0.090
H23 -0.466 2.259 -1.471
H24 1.122 0.639 -2.072
H25 1.463 -0.944 -2.818
H26 2.719 -0.289 -1.875

Forces:
C1 0.503 -1.607 1.430
O2 -1.711 -0.673 0.350
C3 1.369 2.185 1.036
Cl4 -0.230 0.103 0.044
C5 -2.843 -2.657 -2.275
C6 1.179 2.570 1.311
C7 -0.510 -2.073 -4.415
C8 0.551 3.143 -0.504
C9 -0.420 -2.945 -2.953
Cl10 0.212 1.066 0.750
C11 0.697 2.498 3.488
C12 -1.099 -3.818 1.588
O13 0.434 1.412 -2.884
C14 -2.129 0.470 1.519
H15 0.645 0.838 -1.028
H16 -0.473 0.098 0.120
H17 -0.258 0.031 -0.114
H18 2.078 0.922 -0.586
H19 -0.050 -0.557 1.619
H20 0.208 0.361 0.820
H21 -0.267 -0.488 3.186
H22 -0.057 0.544 -0.530
H23 0.189 0.226 -1.917
H24 1.100 -1.488 0.552
H25 -0.333 -0.686 -0.894
H26 1.215 0.527 0.289

Bond to hydrogen, length, relaxed length, force on H away from its neighbour:
C1–H15 1.136 1.084 -1.469
C1–H16 1.098 1.087 -0.365
C1–H17 1.090 1.089 0.028
C5–H18 1.193 1.089 -2.337
C5–H19 1.149 1.087 -1.712
C7–H20 1.086 1.080 -0.205
C8–H21 1.009 1.079 3.230
C11–H22 1.067 1.080 0.634
C12–H23 1.033 1.083 1.937
C14–H24 1.152 1.089 -1.880
C14–H25 1.058 1.089 1.169
C14–H26 1.049 1.084 1.269